## Torsional energies, computed (isolated molecules, the rest relaxed at each angle, atoms numbered as in the SMILES, hydrogens last, machine-learned potential, ±0.1 kcal/mol)

### O=CC(F)(F)F

| O1-C2-C3-F4 angle (degrees) | torsional energy (kcal/mol) |
| --- | --- |
| 0 | 0.0 |
| 30 | 0.4 |
| 60 | 0.9 |
| 90 | 0.5 |
| 120 | 0.0 |
| 150 | 0.4 |
| 180 | 0.9 |
| 210 | 0.4 |
| 240 | 0.0 |
| 270 | 0.5 |
| 300 | 0.9 |
| 330 | 0.4 |

### OC[C@@H]1C=CCC1

| O1-C2-C3-C4 angle (degrees) | torsional energy (kcal/mol) |
| --- | --- |
| 0 | 6.3 |
| 30 | 2.4 |
| 60 | 0.0 |
| 90 | 2.8 |
| 120 | 6.1 |
| 150 | 3.3 |
| 180 | 0.7 |
| 210 | 2.5 |
| 240 | 4.6 |
| 270 | 2.4 |
| 300 | 0.7 |
| 330 | 3.5 |

### O=c1cc(C(F)F)cc[nH]1

| C3-C4-C5-F6 angle (degrees) | torsional energy (kcal/mol) |
| --- | --- |
| 0 | 0.7 |
| 30 | 0.8 |
| 60 | 1.4 |
| 90 | 0.6 |
| 120 | 0.0 |
| 150 | 0.5 |
| 180 | 1.4 |
| 210 | 0.5 |
| 240 | 0.0 |
| 270 | 0.6 |
| 300 | 1.4 |
| 330 | 0.8 |